Reaction thermochemistry (calculated, isolated molecules, 298.15 K, machine-learned potential, ±0.7 kcal/mol)

reaction: reaction enthalpy (kcal/mol), ΔG (kcal/mol)
CC(C)c1ncc(C(N)=O)cn1 + O ⇌ CC(C)c1ncc(C(=O)O)cn1 + N: 0.1, 0.3
CC(C)c1ncc(C(N)=O)cn1 + ClCl ⇌ CC(C)c1ncc(C(N)=O)c(Cl)n1 + Cl: -29.7, -28.9
CC(C)c1ncc(C(N)=O)cn1 + C ⇌ CCC + Cc1ncc(C(N)=O)cn1: 4.1, 1.7
CC(C)c1ncc(C(N)=O)cn1 + ClCl ⇌ CC(C)(Cl)c1ncc(C(N)=O)cn1 + Cl: -29.8, -28.6